**Reaction thermochemistry, computed (isolated molecules, 298.15 K, ±0.9 kcal/mol)**

reaction,ΔH (kcal/mol)
COCC(=O)c1cccc(OC(C)=O)c1 + O[N+](=O)[O-] = COCC(=O)c1cc(OC(C)=O)ccc1[N+](=O)[O-] + O,-27.0
COCC(=O)c1cccc(OC(C)=O)c1 + O = CC(=O)O + COCC(=O)c1cccc(O)c1,-2.5
COCC(=O)c1cccc(OC(C)=O)c1 + ClCl = COCC(=O)c1ccc(Cl)c(OC(C)=O)c1 + Cl,-28.4
COCC(=O)c1cccc(OC(C)=O)c1 + [H][H] = COCC(O)c1cccc(OC(C)=O)c1,-17.0
COCC(=O)c1cccc(OC(C)=O)c1 + NO = COCC(=NO)c1cccc(OC(C)=O)c1 + O,-10.4
COCC(=O)c1cccc(OC(C)=O)c1 + O[N+](=O)[O-] = COCC(=O)c1cccc(OC(C)=O)c1[N+](=O)[O-] + O,-24.2
COCC(=O)c1cccc(OC(C)=O)c1 + ClCl = COCC(=O)c1cc(OC(C)=O)ccc1Cl + Cl,-25.6
COCC(=O)c1cccc(OC(C)=O)c1 + C#N = COCC(O)(C#N)c1cccc(OC(C)=O)c1,-11.7
NCC(Br)N(c1cnnnc1)c1nnn[nH]1 + ClCl = NCC(Br)N(c1nnn[nH]1)c1cnnnc1Cl + Cl,-29.0
NCC(Br)N(c1cnnnc1)c1nnn[nH]1 + C = CC(Br)N(c1cnnnc1)c1nnn[nH]1 + CN,6.8
NCC(Br)N(c1cnnnc1)c1nnn[nH]1 + N = NCC(N)N(c1cnnnc1)c1nnn[nH]1 + Br,0.0
NCC(Br)N(c1cnnnc1)c1nnn[nH]1 + O[N+](=O)[O-] = NCC(Br)N(c1nnn[nH]1)c1cnnnc1[N+](=O)[O-] + O,-17.9
NCC(Br)N(c1cnnnc1)c1nnn[nH]1 + Cl = NCC(Cl)N(c1cnnnc1)c1nnn[nH]1 + Br,2.9
NCC(Br)N(c1cnnnc1)c1nnn[nH]1 + ClCl = NC(Cl)C(Br)N(c1cnnnc1)c1nnn[nH]1 + Cl,-27.6
NCC(Br)N(c1cnnnc1)c1nnn[nH]1 + ClCl = NCC(Cl)(Br)N(c1cnnnc1)c1nnn[nH]1 + Cl,-21.7
NCC(Br)N(c1cnnnc1)c1nnn[nH]1 + C = BrCN(c1cnnnc1)c1nnn[nH]1 + CCN,8.7
NCc1nc(F)cs1 + O[N+](=O)[O-] = NCc1nc(F)c([N+](=O)[O-])s1 + O,-21.0
NCc1nc(F)cs1 + ClCl = NC(Cl)c1nc(F)cs1 + Cl,-32.5
NCc1nc(F)cs1 + ClCl = NCc1nc(F)c(Cl)s1 + Cl,-22.8